## Enthalpies of isomers of C7H10N2O3, calculated (gas phase, 298.15 K, ±0.9 kJ/mol)

isomer	relative enthalpy (kJ/mol)
CC(=O)N[C@@H]1C(=O)NC(=O)[C@H]1C	0.1
CC(=O)N[C@@H]1C(=O)NC(=O)[C@@H]1C	0.0